# Calculated geometry and vibrations of COc1ccc(CSC(=O)CO)cc1, C10H12O3S (gas phase, Å, at the energy minimum)

Vibrational wavenumbers, cm⁻¹: 20, 36, 56, 78, 84, 115, 144, 190, 242, 259, 295, 347, 350, 368, 393, 423, 446, 505, 517, 522, 555, 645, 688, 749, 760, 807, 827, 844, 850, 879, 956, 976, 1003, 1025, 1032, 1082, 1126, 1142, 1183, 1183, 1198, 1214, 1234, 1258, 1276, 1291, 1310, 1338, 1354, 1452, 1454, 1460, 1480, 1499, 1507, 1518, 1556, 1630, 1664, 1725, 3021, 3023, 3067, 3076, 3091, 3140, 3160, 3170, 3195, 3206, 3221, 3741
Zero-point energy: 129.0 kcal/mol
Entropy at 298.15 K (vibrations below 60 cm^-1 counted as 60): 504.2 J/(mol K)
Rotational constants (GHz): 1.163, 0.284, 0.251

26
COc1ccc(CSC(=O)CO)cc1 C10H12O3S
C -0.423 0.951 -0.320
C 2.957 0.110 0.854
O 3.909 0.102 3.058
C 0.272 0.182 -1.243
H 3.369 0.894 2.937
C -1.723 -1.143 -1.588
O -3.711 -0.700 -0.449
H -2.271 1.311 0.698
H 1.927 0.339 -2.609
H 3.190 -1.583 2.108
H 1.995 1.469 -1.247
H 0.086 1.761 0.185
H -5.440 -0.326 0.497
C -2.413 -0.359 -0.659
O 2.449 1.177 1.120
C 1.711 0.464 -1.550
H -3.998 0.031 1.472
C 3.740 -0.661 1.898
C -0.399 -0.872 -1.872
H 4.711 -0.940 1.482
C -1.761 0.692 -0.023
H -4.479 1.130 0.156
S 2.861 -0.675 -0.715
H 0.126 -1.487 -2.593
C -4.437 0.087 0.475
H -2.249 -1.954 -2.073